# Calculated isomers (isolated molecules, 298.15 K)

## C11H13NO (±0.6 kcal/mol)

{"isomer": "NCc1cccc(/C=C/CC=O)c1", "relative_enthalpy_kcal_per_mol": 26.2}
{"isomer": "C/C=C/c1cccc(NC(C)=O)c1", "relative_enthalpy_kcal_per_mol": 2.4}
{"isomer": "CC/C=C/c1cccc(C(N)=O)c1", "relative_enthalpy_kcal_per_mol": 0.0}

## C10H22NP (±0.2 kcal/mol)

{"isomer": "CN(/C=C\\P(C)C)CC(C)(C)C", "relative_enthalpy_kcal_per_mol": 4.0}
{"isomer": "CN(/C=C/P(C)C)CC(C)(C)C", "relative_enthalpy_kcal_per_mol": 0.0}